Computed enthalpies of isomers (isolated molecules, 298.15 K)

C8H13NO (±0.5 kcal/mol)

isomer	enthalpy above the lowest of these (kcal/mol)
CC(C)/C=C/C=C/C(N)=O	0.0
CC/C=C/C=C/NC(C)=O	3.5
C=C(C)/C=C/CNC(C)=O	5.9
CC(=O)/N=C/C=C/C(C)C	9.1
C=CC/C=C/CNC(C)=O	13.2
CC(=O)N/C=C/CC1CC1	16.1
CC(=O)NC/C=C/C1CC1	19.1
CN(C)/C=C/C=C/C=C\O	36.8
OCC/N=C/C=C/C1CC1	41.1
OC/C=C/C=N/C1CCC1	41.5
CC(C)/C=C/C=N/[C@@H]1CO1	42.8
CO/C=C/C=N/C1CCC1	46.0

C17H25NO3 (±0.3 kcal/mol)

isomer	enthalpy above the lowest of these (kcal/mol)
CCO[C@@H](O)c1ccc(C[C@@]23CCN[C@@H]2COCC3)cc1	0.0
CCO[C@@H](O)c1ccc(C[C@]23CCN[C@H]2COCC3)cc1	0.1
CCO[C@@H](O)c1ccc(C[C@@]23CCN[C@H]2COCC3)cc1	6.0
CCO[C@@H](O)c1ccc(C[C@]23CCN[C@@H]2COCC3)cc1	7.0

C12H13NSi (±0.2 kcal/mol)

isomer	enthalpy above the lowest of these (kcal/mol)
N#Cc1ccc(/C=C(/[SiH3])C2CC2)cc1	0.0
N#Cc1ccc(/C=C(\[SiH3])C2CC2)cc1	0.2

C9H16S (±0.2 kcal/mol)

isomer	enthalpy above the lowest of these (kcal/mol)
C1CC[C@@H]2CCS[C@@H]2CC1	0.0
C1CC[C@@H]2CCS[C@H]2CC1	0.4

C8H14O2 (±0.2 kcal/mol)

isomer	enthalpy above the lowest of these (kcal/mol)
CC(C)CC(=O)/C=C/CO	0.0
CC(C)CC(=O)/C=C\CO	0.2

C3H6O2 (±0.15 kcal/mol)

isomer	enthalpy above the lowest of these (kcal/mol)
C/C=C/OO	0.0
C/C=C\OO	0.2

C11H16N2O (±0.2 kcal/mol)

isomer	enthalpy above the lowest of these (kcal/mol)
C(=N\[C@@H]1CCCOCC1)/c1ccc[nH]1	0.0
C(=N/[C@@H]1CCCOCC1)/c1ccc[nH]1	6.9

C3H7O2PS (±0.17 kcal/mol)

isomer	enthalpy above the lowest of these (kcal/mol)
CS(=O)(=O)/C=C/P	0.0
CS(=O)(=O)/C=C\P	1.3